# Calculated reaction enthalpies from bond strengths (isolated molecules, 298.15 K, bond dissociation enthalpies in kJ/mol, ±1.9 kJ/mol)

C=NCC(F)(F)F + O → OCC(F)(F)F + C=N: ΔH 40.4 kJ/mol
  broken: C-N in C=NCC(F)(F)F 309.4, O-H in O 496.4
  formed: C-O in OCC(F)(F)F 397.9, N-H in C=N 367.5

C=NCC(F)F + ClCl → C=NC(Cl)C(F)F + Cl: ΔH -119.4 kJ/mol
  broken: C-H in C=NCC(F)F 384.1, Cl-Cl in ClCl 242.0
  formed: C-Cl in C=NC(Cl)C(F)F 314.4, H-Cl in Cl 431.1